## Computed conformers (gas phase, atoms numbered as in the SMILES, hydrogens last, from a machine-learned potential, ±0.4 kJ/mol)

### N#Cc1ncc(NC(=O)[C@@]23CCCC[C@@H]2NCCC3)[nH]1

conformer: shape | energy above the lowest (kJ/mol)
- 1: C5-C6-N7-C8 177°; C6-N7-C8-O9 2°; N7-C8-C10-C11 -141°; C8 on C10 equatorial; C19 on C10 axial; N16 on C15 equatorial; C8 on C10 axial; C11 on C10 equatorial; C14 on C15 axial; hydrogen bond N7-H···N16 1.87 Å; hydrogen bond N20-H···O9 2.00 Å | 0.0
- 2: C5-C6-N7-C8 -179°; C6-N7-C8-O9 -2°; N7-C8-C10-C11 -89°; C8 on C10 equatorial; C19 on C10 axial; N16 on C15 equatorial; C8 on C10 axial; C11 on C10 equatorial; C14 on C15 axial; hydrogen bond N20-H···O9 2.00 Å | 27.1
- 3: C5-C6-N7-C8 178°; C6-N7-C8-O9 1°; N7-C8-C10-C11 -151°; hydrogen bond N7-H···N16 1.92 Å; hydrogen bond N20-H···O9 2.00 Å | 30.9

### N#Cc1ncc(NC(=O)[C@@]23CCCC[C@H]2NCCC3)[nH]1

- 1: C5-C6-N7-C8 180°; C6-N7-C8-O9 0°; N7-C8-C10-C11 -150°; hydrogen bond N7-H···N16 1.88 Å; hydrogen bond N20-H···O9 2.01 Å | 0.0
- 2: C5-C6-N7-C8 179°; C6-N7-C8-O9 1°; N7-C8-C10-C11 -150°; hydrogen bond N7-H···N16 1.88 Å; hydrogen bond N20-H···O9 2.01 Å | 0.1
- 3: C5-C6-N7-C8 -179°; C6-N7-C8-O9 0°; N7-C8-C10-C11 54°; C8 on C10 axial; C19 on C10 equatorial; N16 on C15 equatorial; C8 on C10 axial; C11 on C10 equatorial; C14 on C15 equatorial; hydrogen bond N16-H···O9 2.25 Å; hydrogen bond N20-H···O9 2.02 Å | 4.3
- 4: C5-C6-N7-C8 -179°; C6-N7-C8-O9 -1°; N7-C8-C10-C11 -152°; hydrogen bond N7-H···N16 1.84 Å; hydrogen bond N20-H···O9 2.01 Å | 6.2
- 5: C5-C6-N7-C8 -3°; C6-N7-C8-O9 1°; N7-C8-C10-C11 -150°; hydrogen bond N7-H···N16 1.88 Å | 23.5

### CC(=O)ON1CCO[C@@H](C(F)(F)F)C1

- 1: C1-C2-O4-N5 -180°; C2-O4-N5-C6 124°; O8-C9-C10-F11 -59°; O4 on N5 equatorial; C10 on C9 equatorial | 0.0
- 2: C1-C2-O4-N5 0°; C2-O4-N5-C6 123°; O8-C9-C10-F11 63°; O4 on N5 equatorial; C10 on C9 equatorial | 6.1
- 3: C1-C2-O4-N5 -180°; C2-O4-N5-C6 -63°; O8-C9-C10-F11 -178°; O4 on N5 equatorial; C10 on C9 equatorial | 9.6
- 4: C1-C2-O4-N5 0°; C2-O4-N5-C6 -124°; O8-C9-C10-F11 67°; O4 on N5 equatorial; C10 on C9 axial | 11.8
- 5: C1-C2-O4-N5 -177°; C2-O4-N5-C6 -79°; O8-C9-C10-F11 65° | 24.4

### N#CCC(=O)NCN

- 1: C2-C3-C4-O5 -178°; C3-C4-N6-C7 -180°; C4-N6-C7-N8 69°; N6-C7-N8-H14 -62° | 0.0
- 2: C2-C3-C4-O5 179°; C3-C4-N6-C7 178°; C4-N6-C7-N8 -135°; N6-C7-N8-H14 -161° | 8.6
- 3: C2-C3-C4-O5 -179°; C3-C4-N6-C7 179°; C4-N6-C7-N8 174°; N6-C7-N8-H14 -61° | 9.8
- 4: C2-C3-C4-O5 119°; C3-C4-N6-C7 6°; C4-N6-C7-N8 96°; N6-C7-N8-H14 59° | 17.9

### CN(C)/C=C(/O)Cc1ccc([N+](=O)[O-])cc1

- 1: C1-N2-C4-C5 123°; C4-C5-O6-H24 -4°; C4-C5-C7-C8 99°; C5-C7-C8-C9 80°; C10-C11-N12-O13 -1° | 0.0
- 2: C1-N2-C4-C5 -111°; C4-C5-O6-H24 -4°; C4-C5-C7-C8 98°; C5-C7-C8-C9 -101°; C10-C11-N12-O13 0° | 0.0
- 3: C1-N2-C4-C5 109°; C4-C5-O6-H24 -157°; C4-C5-C7-C8 124°; C5-C7-C8-C9 111°; C10-C11-N12-O13 -180° | 6.2
- 4: C1-N2-C4-C5 136°; C4-C5-O6-H24 -6°; C4-C5-C7-C8 103°; C5-C7-C8-C9 -23°; C10-C11-N12-O13 -1° | 17.7
- 5: C1-N2-C4-C5 -2°; C4-C5-O6-H24 -139°; C4-C5-C7-C8 124°; C5-C7-C8-C9 123°; C10-C11-N12-O13 0° | 20.6

### CN(C)/C=C(\O)Cc1ccc([N+](=O)[O-])cc1

- 1: C1-N2-C4-C5 117°; C4-C5-O6-H24 0°; C4-C5-C7-C8 1°; C5-C7-C8-C9 -89°; C10-C11-N12-O13 0° | 0.0
- 2: C1-N2-C4-C5 116°; C4-C5-O6-H24 0°; C4-C5-C7-C8 113°; C5-C7-C8-C9 -87°; C10-C11-N12-O13 -179° | 0.2
- 3: C1-N2-C4-C5 126°; C4-C5-O6-H24 -2°; C4-C5-C7-C8 3°; C5-C7-C8-C9 89°; C10-C11-N12-O13 -179° | 0.3
- 4: C1-N2-C4-C5 115°; C4-C5-O6-H24 0°; C4-C5-C7-C8 111°; C5-C7-C8-C9 74°; C10-C11-N12-O13 -1° | 0.3
- 5: C1-N2-C4-C5 117°; C4-C5-O6-H24 0°; C4-C5-C7-C8 114°; C5-C7-C8-C9 108°; C10-C11-N12-O13 1° | 0.4